Proton affinities, calculated (isolated molecules, 298.15 K, machine-learned potential, ±0.6 kcal/mol):

N#Cc1nc2ccc(CN)cc2[nH]1

ion formed                    atom  proton affinity (kcal/mol)
N#Cc1[nH]c2cc(CN)ccc2[nH+]1   N     218.2
N#Cc1nc2ccc(C[NH3+])cc2[nH]1  N     215.5
[NH+]#Cc1nc2ccc(CN)cc2[nH]1   N     192.0

N#Cc1nc2ccc(F)cc2[nH]1

ion formed                  atom  proton affinity (kcal/mol)
N#Cc1[nH]c2cc(F)ccc2[nH+]1  N     210.6
[NH+]#Cc1nc2ccc(F)cc2[nH]1  N     186.7

N#Cc1nc2ccc(N)cc2[nH]1

ion formed                   atom  proton affinity (kcal/mol)
N#Cc1[nH]c2cc(N)ccc2[nH+]1   N     219.6
N#Cc1nc2ccc([NH3+])cc2[nH]1  N     204.6
[NH+]#Cc1nc2ccc(N)cc2[nH]1   N     197.2

N#Cc1nc2ccc(S)cc2[nH]1

ion formed                   atom  proton affinity (kcal/mol)
N#Cc1[nH]c2cc(S)ccc2[nH+]1   N     213.9
[NH+]#Cc1nc2ccc(S)cc2[nH]1   N     189.8
N#Cc1nc2ccc([SH2+])cc2[nH]1  S     184.9

NC(=O)c1ccc2nc(Br)[nH]c2c1

ion formed                      atom  proton affinity (kcal/mol)
NC(=O)c1ccc2[nH+]c(Br)[nH]c2c1  N     220.5
NC(=[OH+])c1ccc2nc(Br)[nH]c2c1  O     213.9

NC(=O)c1ccc2nc(C3CC3)[nH]c2c1

ion formed                         atom  proton affinity (kcal/mol)
NC(=O)c1ccc2[nH+]c(C3CC3)[nH]c2c1  N     230.0
NC(=[OH+])c1ccc2nc(C3CC3)[nH]c2c1  O     219.8

NC(=O)c1ccc2nc(CO)[nH]c2c1

ion formed                      atom  proton affinity (kcal/mol)
NC(=O)c1ccc2[nH+]c(CO)[nH]c2c1  N     228.3
NC(=[OH+])c1ccc2nc(CO)[nH]c2c1  O     219.3

NC(=O)c1ccc2nc(Cl)[nH]c2c1

ion formed                      atom  proton affinity (kcal/mol)
NC(=O)c1ccc2[nH+]c(Cl)[nH]c2c1  N     219.3
NC(=[OH+])c1ccc2nc(Cl)[nH]c2c1  O     213.7

NC(=O)c1ccc2nc(F)[nH]c2c1

ion formed                     atom  proton affinity (kcal/mol)
NC(=O)c1ccc2[nH+]c(F)[nH]c2c1  N     214.8
NC(=[OH+])c1ccc2nc(F)[nH]c2c1  O     213.2

NC(=O)c1ccc2nc(S)[nH]c2c1

ion formed                      atom  proton affinity (kcal/mol)
NC(=[OH+])c1ccc2nc(S)[nH]c2c1   O     216.9
NC(=O)c1ccc2nc([SH2+])[nH]c2c1  S     176.9

NC(=O)c1ccc2nc([N+](=O)[O-])[nH]c2c1

ion formed                                atom  proton affinity (kcal/mol)
NC(=O)c1ccc2[nH+]c([N+](=O)[O-])[nH]c2c1  N     209.9
NC(=[OH+])c1ccc2nc([N+](=O)[O-])[nH]c2c1  O     207.6

NC(=O)c1ccc2nc[nH]c2c1

ion formed                  atom  proton affinity (kcal/mol)
NC(=O)c1ccc2[nH+]c[nH]c2c1  N     224.4
NC(=[OH+])c1ccc2nc[nH]c2c1  O     215.4